Calculated bond lengths and angles (isolated molecules, atoms numbered as in the SMILES, hydrogens last)

C[C@@H](c1cncnc1)c1cc([Si](C)(C)C)c(Oc2nc[nH]n2)cn1

bond	length (Å)
C1-C2	1.529
C2-C3	1.511
C3:C4	1.394
C4:N5	1.333
N5:C6	1.334
C6:N7	1.331
N7:C8	1.335
C2-C9	1.514
C9:C10	1.392
C10:C11	1.399
C11-Si12	1.889
Si12-C13	1.866
Si12-C14	1.863
Si12-C15	1.867
C11:C16	1.387
C16-O17	1.394
O17-C18	1.342
C18:N19	1.353
N19:C20	1.319
C20:N21	1.338
N21:N22	1.360
C16:C23	1.386
C23:N24	1.331
C8:C3	1.388
N24:C9	1.338
N22:C18	1.319
C1-H25	1.088
C1-H26	1.089
C1-H27	1.089
C2-H28	1.093
C4-H29	1.082
C6-H30	1.082
C8-H31	1.085
C10-H32	1.083
C13-H33	1.090
C13-H34	1.092
C13-H35	1.090
C14-H36	1.090
C14-H37	1.091
C14-H38	1.091
C15-H39	1.091
C15-H40	1.091
C15-H41	1.091
C20-H42	1.076
N21-H43	1.003
C23-H44	1.083

angle	value (degrees)
C1-C2-C3	111.4
C1-C2-C9	111.6
C3-C2-C9	110.7
C2-C3-C4	122.9
C2-C3-C8	121.6
C4-C3-C8	115.5
C3-C4-N5	122.6
C4-N5-C6	116.0
N5-C6-N7	127.0
C6-N7-C8	115.6
N7-C8-C3	123.2
C2-C9-C10	120.9
C2-C9-N24	116.8
C10-C9-N24	122.3

C=C(CO/C=C/Oc1ccccc1)[C@@H]1CO1

bond	length (Å)
C1=C2	1.332
C2-C3	1.503
C3-O4	1.423
O4-C5	1.358
C5=C6	1.333
C6-O7	1.378
O7-C8	1.370
C8:C9	1.393
C9:C10	1.386
C10:C11	1.394
C11:C12	1.387
C12:C13	1.394
C2-C14	1.485
C14-C15	1.466
C15-O16	1.430
C13:C8	1.391
O16-C14	1.423
C1-H17	1.080
C1-H18	1.082
C3-H19	1.089
C3-H20	1.093
C5-H21	1.080
C6-H22	1.080
C9-H23	1.080
C10-H24	1.081
C11-H25	1.080
C12-H26	1.081
C13-H27	1.080
C14-H28	1.086
C15-H29	1.083
C15-H30	1.082

angle	value (degrees)
C1-C2-C3	122.7
C1-C2-C14	122.1
C3-C2-C14	115.1
C2-C3-O4	112.4
C3-O4-C5	116.5
O4-C5-C6	127.3
C5-C6-O7	118.3
C6-O7-C8	116.4
O7-C8-C9	115.8
O7-C8-C13	123.6
C9-C8-C13	120.6
C8-C9-C10	119.6
C9-C10-C11	120.5
C10-C11-C12	119.4